## Calculated isomers (gas phase, 298.15 K)

### C11H19N3O2S2 (±3 kJ/mol)

isomer: ΔH relative to the lowest isomer listed (kJ/mol)
CNCCc1cc(NC)cc(S(=O)(=O)CSC)n1: 69
CC[C@@H]1CSC[C@H]1C[C@H](c1cn[nH]c1)S(N)(=O)=O: 25
CO[C@@H]1C[C@@H]([C@H](S)c2cc(N(C)O)n[nH]2)C[C@@H]1S: 245
CCO[C@@H](Cc1ncsn1)[C@H]1C[C@H](NO)CCS1: 151
N[C@@H](c1ncns1)[C@@H](O)[C@H]1C[C@H](CCO)CCS1: 0

### C18H23FN2O2 (±1.4 kJ/mol)

C#C[C@@H]1CCC[C@@](F)(CNc2ccccc2OCC)[C@H]1/C=N\O: 7
C#C[C@@H]1CCC[C@@](F)(CNc2ccccc2OCC)[C@@H]1/C=N\O: 1
C#C[C@@H]1CCC[C@@](F)(CNc2ccccc2OCC)[C@@H]1/C=N/O: 0

### C9H13N (±0.8 kJ/mol)

C=C/C=C\NC(C=C)C=C: 5
C=C/C=C/NC(C=C)C=C: 0

### C10H14N4OS (±1.1 kJ/mol)

CS[C@@H]1CN[C@H](CC(=O)c2ccncn2)N1: 0
CS[C@@H]1CN[C@@H](CC(=O)c2ccncn2)N1: 3

### C7H8N2O2 (±2 kJ/mol)

N#C[C@@H]1C=CCC[C@H]1[N+](=O)[O-]: 209
NC(=O)[C@@H]1CN1c1ccco1: 27
N#CC[C@@H]1C[C@H]1/C=C/[N+](=O)[O-]: 307
NC(=O)[C@@H]1N[C@H]1c1ccco1: 0

### C9H16S2 (±0.9 kJ/mol)

S[C@@]12CCCC[C@@H]1SCCC2: 26
S[C@@]12CCCC[C@H]1SCCC2: 0

### C10H18BrNO3 (±1 kJ/mol)

COC(=O)[C@@H]1CCNC[C@H](CO)[C@H](Br)C1: 10
COC(=O)[C@@H]1CCNC[C@H](CO)[C@@H](Br)C1: 0
COC(=O)[C@@H]1CCNC[C@@H](CO)[C@H](Br)C1: 6
COC(=O)[C@@H]1CCNC[C@@H](CO)[C@@H](Br)C1: 4

### C16H22BFN2O2 (±1.3 kJ/mol)

C#Cc1cc(C[C@@H]2CC[C@@H](C)C[C@]2(F)NN)cc(B(O)O)c1: 18
C#Cc1cc(C[C@@H]2CC[C@@H](C)C[C@@]2(F)NN)cc(B(O)O)c1: 5
C#Cc1cc(C[C@@H]2CC[C@H](C)C[C@@]2(F)NN)cc(B(O)O)c1: 4
C#Cc1cc(C[C@@H]2CC[C@H](C)C[C@]2(F)NN)cc(B(O)O)c1: 0